# Electron affinities of radicals, calculated (isolated molecules, 298.15 K, ±1.8 kJ/mol)

radical: anion | electron affinity (kJ/mol)
CC(Cl)CCC[NH]: CC(Cl)CCC[NH-] | 94.7
CC[C](Cl)C(N)=O: CC[C-](Cl)C(N)=O | 158.7
CC(Cl)C[CH]C#N: CC(Cl)C[CH-]C#N | 178.1
[CH2]C(=O)CC(Cl)CC: [CH2-]C(=O)CC(Cl)CC | 212.9
CCC(Cl)C([NH])=O: CCC(Cl)C([NH-])=O | 305.3